Bond lengths and angles, computed (gas phase, atoms numbered as in the SMILES, hydrogens last):

**C=Cc1cc(C)nc([C@@H](N[Si](C)(C)C)OCC(=O)O)c1**

bond,length (Å)
C1=C2,1.336
C2-C3,1.468
C3:C4,1.396
C4:C5,1.390
C5-C6,1.499
C5:N7,1.340
N7:C8,1.332
C8-C9,1.516
C9-N10,1.423
N10-Si11,1.733
Si11-C12,1.867
Si11-C13,1.868
Si11-C14,1.861
C9-O15,1.439
O15-C16,1.394
C16-C17,1.513
C17=O18,1.202
C17-O19,1.348
C8:C20,1.388
C20:C3,1.392

angle,value (degrees)
C1-C2-C3,125.8
C2-C3-C4,119.5
C2-C3-C20,123.4
C4-C3-C20,117.1
C3-C4-C5,120.3
C4-C5-C6,121.7
C4-C5-N7,121.9
C6-C5-N7,116.3
C5-N7-C8,118.0
N7-C8-C9,117.3
N7-C8-C20,123.8
C9-C8-C20,119.0
C8-C9-N10,114.1
C8-C9-O15,103.8

**C=C(C#N)CO/C=C\O**

bond,length (Å)
C1=C2,1.335
C2-C3,1.437
C3#N4,1.158
C2-C5,1.506
C5-O6,1.416
O6-C7,1.381
C7=C8,1.332
C8-O9,1.352

angle,value (degrees)
C1-C2-C3,120.9
C1-C2-C5,124.0
C3-C2-C5,115.0
C2-C3-N4,176.8
C2-C5-O6,111.5
C5-O6-C7,113.4
O6-C7-C8,119.7
C7-C8-O9,125.1

**NC[C@@H]1C(=O)NC(=O)[C@@H]1O**

bond,length (Å)
N1-C2,1.459
C2-C3,1.528
C3-C4,1.523
C4=O5,1.202
C4-N6,1.391
N6-C7,1.373
C7=O8,1.206
C7-C9,1.521
C9-O10,1.405
C9-C3,1.530

angle,value (degrees)
N1-C2-C3,110.0
C2-C3-C4,108.5
C2-C3-C9,113.6
C4-C3-C9,103.5
C3-C4-O5,127.2
C3-C4-N6,107.9
O5-C4-N6,124.8
C4-N6-C7,113.1
N6-C7-O8,127.6
N6-C7-C9,107.0
O8-C7-C9,125.4
C7-C9-O10,111.5
C7-C9-C3,104.2
O10-C9-C3,114.0

**C=Cc1ccc(S)nc1**

bond,length (Å)
C1=C2,1.336
C2-C3,1.464
C3:C4,1.400
C4:C5,1.379
C5:C6,1.401
C6-S7,1.760
C6:N8,1.329
N8:C9,1.337
C9:C3,1.392

angle,value (degrees)
C1-C2-C3,126.3
C2-C3-C4,124.1
C2-C3-C9,119.4
C4-C3-C9,116.6
C3-C4-C5,119.7
C4-C5-C6,118.5
C5-C6-S7,118.6
C5-C6-N8,123.2
S7-C6-N8,118.2
C6-N8-C9,117.2
N8-C9-C3,124.9

**CS(=O)(=O)c1ccnc(C(=O)O)c1**

bond,length (Å)
C1-S2,1.765
S2=O3,1.431
S2=O4,1.430
S2-C5,1.777
C5:C6,1.388
C6:C7,1.391
C7:N8,1.333
N8:C9,1.335
C9-C10,1.505
C10=O11,1.200
C10-O12,1.333
C9:C13,1.389
C13:C5,1.387

angle,value (degrees)
C1-S2-O3,108.3
C1-S2-O4,108.1
C1-S2-C5,103.0
O3-S2-O4,121.3
O3-S2-C5,107.2
O4-S2-C5,107.5
S2-C5-C6,119.7
S2-C5-C13,120.0
C6-C5-C13,120.3
C5-C6-C7,117.9
C6-C7-N8,122.8
C7-N8-C9,118.2
N8-C9-C10,116.1
N8-C9-C13,123.9

**COC/N=C/COC(C)=O**

bond,length (Å)
C1-O2,1.417
O2-C3,1.403
C3-N4,1.449
N4=C5,1.263
C5-C6,1.499
C6-O7,1.418
O7-C8,1.351
C8-C9,1.497
C8=O10,1.203

angle,value (degrees)
C1-O2-C3,112.3
O2-C3-N4,116.6
C3-N4-C5,118.3
N4-C5-C6,121.6
C5-C6-O7,112.6
C6-O7-C8,114.5
O7-C8-C9,110.7
O7-C8-O10,123.4
C9-C8-O10,125.9